Calculated conformers of O=C(CS)OC(=O)CC1CC1 (isolated molecules, atoms numbered as in the SMILES, hydrogens last, ±0.4 kJ/mol)

conformer: shape | energy above the lowest (kJ/mol)
- 1: O1-C2-C3-S4 125°; C2-C3-S4-H14 -63°; O1-C2-O5-C6 153°; C2-O5-C6-O7 -18°; O5-C6-C8-C9 -77° | 0.0
- 2: O1-C2-C3-S4 85°; C2-C3-S4-H14 -66°; O1-C2-O5-C6 -9°; C2-O5-C6-O7 132°; O5-C6-C8-C9 -48° | 1.5
- 3: O1-C2-C3-S4 -107°; C2-C3-S4-H14 -72°; O1-C2-O5-C6 17°; C2-O5-C6-O7 -146°; O5-C6-C8-C9 149° | 2.5
- 4: O1-C2-C3-S4 133°; C2-C3-S4-H14 93°; O1-C2-O5-C6 146°; C2-O5-C6-O7 -14°; O5-C6-C8-C9 61° | 3.1
- 5: O1-C2-C3-S4 -39°; C2-C3-S4-H14 49°; O1-C2-O5-C6 -142°; C2-O5-C6-O7 8°; O5-C6-C8-C9 -174° | 5.2